**Geometry (computed, gas phase, Å, at the energy minimum)**

28
C10H14NOPSi
H 0.9046 -0.6372 3.6756
H 1.2822 1.6601 1.7772
H 1.5257 -4.0008 0.8789
C -0.4288 -1.9255 -0.2929
H 1.8707 -3.2597 2.4390
H -0.0665 2.7887 1.9306
P 1.0072 -1.6286 0.8336
C 0.2232 1.8100 1.5476
C -0.4307 1.5631 -2.6852
C 0.8639 1.4485 -2.1817
O -0.5912 0.8507 2.2070
H -0.1108 -2.5883 -1.0973
H -1.2641 -1.4227 2.9466
C 1.1505 -3.2990 1.6227
C -0.6600 1.4601 -4.0976
H 0.1993 -3.6725 2.0040
H 2.0776 1.4275 -0.4175
H -2.1107 2.0095 0.2230
C -1.2814 1.8642 -0.4556
C 1.0772 1.5406 -0.8116
H -1.2791 -2.3763 0.2196
H -0.7404 -0.9814 -0.7391
H 1.6889 1.2779 -2.8578
C 0.0118 1.7479 0.0587
N -0.8452 1.3768 -5.2379
Si -0.0584 -0.6682 2.5491
C -1.5083 1.7735 -1.8187
H -2.5072 1.8611 -2.2203

Structure: CP(C)[SiH2]OCc1ccc(C#N)cc1

18
C3H8F2O3SSi
H -0.2533 3.2371 -0.2679
F -1.3654 0.9354 1.7994
F -0.1707 2.6421 2.5279
H -1.5715 -2.3663 -0.9476
O 1.1636 -0.9255 0.7056
H -0.1568 -0.5733 -2.5070
H -1.0257 -2.7053 0.7189
H -1.6043 -1.0675 0.3025
O -0.2375 0.8990 -1.1019
H 0.5518 0.7949 2.3212
O 1.2071 -2.6266 -1.1157
S 0.5688 -1.5260 -0.4600
C -1.0930 -1.9536 -0.0641
H 1.8545 2.0040 -0.1071
H 1.4400 0.0023 -1.9548
Si 0.3881 1.9469 0.0090
C 0.4080 -0.2014 -1.6540
C -0.1037 1.4837 1.7956

Structure: CS(=O)(=O)CO[SiH2]C(F)F

18
C3H9ClO3SSi
C -0.9854 -1.0225 -0.8657
O 0.8481 -1.4234 -2.6709
H -2.0172 -0.0055 2.5888
H 0.7691 0.6550 3.3122
O -1.3275 -0.2115 0.2093
H 0.2615 1.6320 -1.0335
Si -0.8611 -0.4152 1.7799
S 0.6520 -0.6405 -1.4875
Cl 0.2336 2.3617 1.7775
C 0.5941 0.6634 2.2377
H -0.5160 -1.8345 1.9951
C 0.5455 1.0650 -1.9165
H 1.5012 0.3716 1.7186
H -0.9286 -2.0861 -0.6151
H 1.5408 1.3485 -2.2510
H -1.6912 -0.8744 -1.6815
O 1.5555 -0.7657 -0.3757
H -0.1742 1.1819 -2.7219

Structure: CS(=O)(=O)CO[SiH2]CCl